Calculated electron affinities of radicals (isolated molecules, 298.15 K, ±0.02 eV):

{"radical": "CC(C)(C)C[SiH2][NH]", "anion": "CC(C)(C)C[SiH2][NH-]", "electron_affinity_ev": 2.224}
{"radical": "O=CN1CCC([S])CC1", "anion": "O=CN1CCC([S-])CC1", "electron_affinity_ev": 2.542}